**Calculated geometry and vibrations of CCc1cccc(NC(=O)CC(F)(F)F)c1, C11H12F3NO (isolated molecules, Å, at the energy minimum)**

Vibrational wavenumbers, cm⁻¹: 16, 28, 34, 51, 75, 113, 135, 153, 226, 254, 260, 305, 329, 347, 385, 419, 459, 500, 525, 539, 551, 571, 609, 635, 689, 710, 726, 787, 793, 800, 864, 898, 926, 926, 957, 980, 984, 1009, 1016, 1083, 1094, 1096, 1127, 1188, 1189, 1192, 1264, 1273, 1278, 1294, 1316, 1340, 1354, 1369, 1384, 1413, 1471, 1480, 1497, 1504, 1515, 1520, 1593, 1647, 1661, 1763, 3038, 3045, 3086, 3088, 3118, 3121, 3163, 3169, 3180, 3202, 3236, 3631
Zero-point energy: 572 kJ/mol
Entropy at 298.15 K (vibrations below 60 cm^-1 counted as 60): 521.3 J/(mol K)
Rotational constants (GHz): 1.126, 0.237, 0.212

28
CCc1cccc(NC(=O)CC(F)(F)F)c1
C 0.6324 -1.3204 1.7829
C 1.4465 1.3465 -0.6384
F 0.4906 0.1158 4.2924
H -4.0910 -0.0924 -2.7474
O -0.3679 -1.9362 1.4760
C 1.3925 -1.6787 3.0576
H -1.8704 0.1484 -3.8593
C 1.6179 -0.5366 4.0123
C -0.3444 -0.2576 -0.8766
F 2.4862 0.3708 3.5188
F 2.1327 -0.9719 5.1636
H -0.3107 1.9186 -3.4763
H -3.2939 1.3882 -2.2062
C -1.9238 -0.1752 -2.8192
C 1.0663 1.9452 -1.8277
C -0.0178 1.4505 -2.5459
H 1.6191 2.7981 -2.1950
H -3.3140 -0.0307 -1.1635
C -3.2361 0.3003 -2.1984
H 0.8026 -2.4308 3.5721
H -1.8984 -1.2659 -2.8217
H 2.3670 -2.1004 2.8136
H 2.2901 1.7302 -0.0785
N 1.1943 -0.3212 1.0507
C 0.7390 0.2415 -0.1592
H 2.0007 0.1269 1.4504
H -0.8837 -1.1121 -0.5015
C -0.7258 0.3490 -2.0755